Calculated bonds broken and formed (isolated molecules, 298.15 K, bond dissociation enthalpies in kJ/mol, ±2 kJ/mol)

CSc1ccc(Cl)o1 + Cl -> ClCSc1ccc(Cl)o1 + [H][H]: ΔH 74 kJ/mol
  broken: C-H in CSc1ccc(Cl)o1 402, Cl-H in Cl 431
  formed: C-Cl in ClCSc1ccc(Cl)o1 324, H-H in [H][H] 435